Distorted molecules, calculated positions (Å) and forces (eV/Å, ±0.009). Atoms in the order of the SMILES, hydrogens last

**C=C[C@H](OC#N)C(=O)O**

Energy above the relaxed shape: 8.064 eV

14
positions, forces
C 0.549 -1.919 -1.258 -2.453 7.632 1.292
C -0.080 -0.669 -1.272 -1.231 -1.270 -2.454
C 0.198 0.648 -0.519 -1.553 -9.830 8.075
O 1.172 0.049 0.646 2.695 5.269 -0.584
C 1.783 1.169 1.305 -10.314 -22.150 -14.716
N 2.127 1.959 1.857 8.338 18.700 12.901
C -1.188 0.883 0.579 9.890 0.347 -10.566
O -1.929 1.263 -0.156 -9.991 4.981 -4.350
O -1.050 0.293 1.557 -3.464 -2.126 13.377
H 0.398 -2.725 -1.770 -1.993 -3.938 -3.869
H 1.155 -2.174 -0.526 3.355 -0.251 3.518
H -0.977 -0.542 -2.066 2.255 -0.121 1.751
H 0.212 1.386 -1.132 1.723 5.423 -3.310
H -1.924 0.807 2.121 2.741 -2.667 -1.065

**C=C(C)C(=O)CCC(=O)OC**

Energy above the relaxed shape: 5.361 eV

23
positions, forces
C 2.887 -1.414 0.659 -2.367 -2.058 1.921
C 2.233 -0.175 0.580 2.338 -3.725 2.529
C 2.952 0.889 1.362 -2.876 3.923 -3.865
C 0.913 -0.048 -0.093 2.925 5.693 -2.878
O 0.665 1.203 -0.365 -0.648 -4.270 1.192
C 0.369 -1.197 -0.917 -13.449 6.684 13.685
C -0.945 -0.755 -1.473 -2.652 2.272 -0.102
C -1.978 -0.130 -0.467 -0.382 0.609 3.009
O -1.955 -0.411 0.740 -0.364 0.630 -2.685
O -2.910 0.835 -0.988 3.006 -2.193 -1.003
C -3.898 1.375 -0.126 1.040 -3.557 2.495
H 3.684 -1.715 1.616 -2.037 1.180 -3.464
H 2.209 -2.354 0.252 2.319 2.204 0.937
H 3.267 1.684 0.587 -0.025 -1.123 0.946
H 2.299 1.534 1.930 -0.709 -0.175 0.358
H 3.750 0.707 1.959 2.313 -1.574 1.351
H 0.933 -1.544 -1.447 11.103 -6.886 -10.494
H 0.016 -1.854 -0.079 0.844 -0.443 -0.823
H -1.597 -1.403 -2.023 0.326 -1.125 -0.423
H -0.854 0.097 -2.085 0.626 0.912 -1.335
H -4.441 0.359 0.250 0.982 2.862 0.178
H -4.583 1.842 -0.763 -0.720 1.174 -0.632
H -3.335 2.015 0.650 -1.595 -1.017 -0.899

**CC(C)(C)[C@H](O)C(=O)C[N+](=O)[O-]**

Energy above the relaxed shape: 0.239 eV

25
positions, forces
C -1.583 -0.571 -0.581 0.000 -0.013 -0.031
C -0.296 -0.001 -1.177 -0.148 0.433 -0.158
C 0.175 -0.894 -2.324 0.010 0.017 -0.030
C -0.550 1.406 -1.711 -0.069 -0.031 -0.071
C 0.824 0.034 -0.115 -0.640 0.526 -0.610
O 1.073 -1.296 0.176 3.218 -0.440 3.216
C 0.408 0.844 1.104 0.017 -0.045 0.003
O 0.455 2.049 1.135 0.009 -0.017 -0.006
C -0.095 0.085 2.336 -0.003 0.017 0.021
N 1.048 -0.113 3.277 -0.068 0.004 0.068
O 0.839 0.021 4.465 0.025 -0.002 -0.064
O 2.131 -0.416 2.781 0.025 -0.039 -0.089
H -1.413 -1.557 -0.149 -0.012 0.010 -0.009
H -2.000 0.087 0.183 -0.011 0.017 0.020
H -2.336 -0.671 -1.364 0.016 0.007 0.019
H 1.109 -0.520 -2.747 -0.012 -0.004 0.009
H 0.336 -1.916 -1.991 -0.010 0.006 -0.024
H -0.577 -0.895 -3.114 -0.001 0.009 0.009
H 0.357 1.829 -2.144 0.000 0.002 -0.002
H -1.309 1.360 -2.492 0.003 0.025 -0.006
H -0.899 2.086 -0.936 -0.004 0.003 0.009
H 1.688 0.547 -0.549 0.063 -0.018 0.009
H 1.832 -1.258 0.916 -2.402 -0.446 -2.273
H -0.838 0.669 2.865 -0.001 -0.008 -0.002
H -0.452 -0.910 2.088 -0.005 -0.012 -0.004

**C[S@](=O)[C@H](Cl)CC(C)(C)C**

Energy above the relaxed shape: 5.456 eV

25
positions, forces
C 3.618 0.158 1.408 -5.165 0.088 0.644
S 2.687 0.892 -0.146 -0.397 -1.876 2.971
O 2.147 2.116 0.448 -0.325 1.444 -0.465
C 1.133 -0.385 0.061 -0.077 4.288 2.409
Cl 1.704 -1.872 -0.357 0.779 -2.895 -0.700
C 0.043 0.231 -0.820 2.057 1.885 -1.075
C -1.495 -0.130 -0.480 9.149 7.077 4.286
C -1.713 0.638 0.822 1.534 -3.254 4.156
C -1.482 -1.465 -0.293 0.303 -7.122 -4.985
C -2.117 0.586 -1.449 -6.472 0.047 -7.430
H 3.648 -0.864 1.239 0.148 -2.141 -0.382
H 4.577 0.489 1.423 2.504 1.585 0.443
H 2.901 0.269 2.403 2.036 0.421 -2.693
H 0.936 -0.250 1.227 0.368 -0.461 -2.462
H 0.407 -0.035 -1.915 -1.297 0.306 1.851
H 0.183 1.418 -0.744 -0.326 -2.468 -0.033
H -1.518 1.678 1.030 0.340 0.344 -1.007
H -2.714 0.429 1.189 -0.328 -0.047 0.069
H -0.974 0.016 1.660 -2.133 1.875 -1.908
H -1.321 -1.992 -1.426 0.107 1.103 2.909
H -1.082 -2.131 0.435 1.690 0.741 0.754
H -2.420 -1.732 -0.186 -5.398 -1.612 0.568
H -3.199 0.392 -1.252 -0.051 0.333 -0.523
H -2.116 1.677 -1.645 1.032 -0.671 0.921
H -1.989 0.074 -2.505 -0.078 1.010 1.681